Isomers of C7H13F3O2, computed (isolated molecules, 298.15 K, machine-learned potential, ±0.9 kJ/mol):

isomer: ΔH relative to the lowest isomer listed (kJ/mol)
- CC(C)[C@@H](O)[C@H](O)CC(F)(F)F: 0
- CC(C)[C@@H](O)[C@@H](O)CC(F)(F)F: 7